**Isomers of C16H15Cl (calculated, isolated molecules, 298.15 K, ±0.03 eV)**

isomer: enthalpy above the lowest of these (eV)
Cc1ccc([C@@H]2C[C@H]2c2ccc(Cl)cc2)cc1: 0.018
Clc1ccc(-c2ccc(C3CCC3)cc2)cc1: 0.000